Bond lengths and angles (computed, isolated molecules, atoms numbered as in the SMILES, hydrogens last):

CS(=O)(=O)c1nc(C#N)cnc1Sc1cncnn1

bond: length (Å)
C1-S2: 1.760
S2=O3: 1.432
S2=O4: 1.431
S2-C5: 1.803
C5:N6: 1.318
N6:C7: 1.339
C7-C8: 1.438
C8#N9: 1.157
C7:C10: 1.390
C10:N11: 1.333
N11:C12: 1.325
C12-S13: 1.771
S13-C14: 1.762
C14:C15: 1.404
C15:N16: 1.314
N16:C17: 1.345
C17:N18: 1.323
N18:N19: 1.337
C12:C5: 1.408
N19:C14: 1.321

angle: value (degrees)
C1-S2-O3: 108.3
C1-S2-O4: 109.1
C1-S2-C5: 103.0
O3-S2-O4: 120.3
O3-S2-C5: 108.6
O4-S2-C5: 106.1
S2-C5-N6: 115.6
S2-C5-C12: 122.1
N6-C5-C12: 122.2
C5-N6-C7: 116.5
N6-C7-C8: 117.6
N6-C7-C10: 121.8
C8-C7-C10: 120.6
C7-C8-N9: 178.0

O=CN1C[C@@H](O)CC1=O

bond: length (Å)
O1=C2: 1.208
C2-N3: 1.376
N3-C4: 1.453
C4-C5: 1.532
C5-O6: 1.417
C5-C7: 1.520
C7-C8: 1.514
C8=O9: 1.204
C8-N3: 1.397

angle: value (degrees)
O1-C2-N3: 122.7
C2-N3-C4: 123.1
C2-N3-C8: 123.8
C4-N3-C8: 113.1
N3-C4-C5: 102.9
C4-C5-O6: 111.5
C4-C5-C7: 103.7
O6-C5-C7: 105.9
C5-C7-C8: 104.1
C7-C8-O9: 128.4
C7-C8-N3: 106.5
O9-C8-N3: 125.1